# Calculated vibrations (gas phase, harmonic)

## FC(F)/C=C/C=C/OC(F)(F)F, C6H5F5O

Vibrational wavenumbers, cm⁻¹: 18, 45, 60, 63, 133, 172, 172, 232, 318, 330, 442, 442, 486, 489, 539, 607, 625, 659, 705, 812, 868, 909, 933, 999, 1075, 1085, 1160, 1177, 1190, 1215, 1238, 1270, 1317, 1330, 1335, 1365, 1372, 1433, 1694, 1734, 3099, 3149, 3184, 3190, 3211
Zero-point energy: 68.4 kcal/mol
Entropy at 298.15 K (vibrations below 60 cm^-1 counted as 60): 459.2 J/(mol K)
Rotational constants (GHz): 3.321, 0.229, 0.226

## FC(F)/C=C/C=C/[SiH3], C5H8F2Si

Vibrational wavenumbers, cm⁻¹: 48, 81, 88, 114, 189, 212, 246, 302, 432, 465, 512, 616, 646, 651, 809, 816, 884, 946, 955, 974, 977, 1030, 1075, 1086, 1155, 1167, 1224, 1296, 1321, 1334, 1373, 1424, 1630, 1711, 2251, 2253, 2259, 3102, 3120, 3139, 3150, 3182
Zero-point energy: 71.8 kcal/mol
Entropy at 298.15 K (vibrations below 60 cm^-1 counted as 60): 410.1 J/(mol K)
Rotational constants (GHz): 7.110, 0.439, 0.430

## FC(F)/C=C/C=C\[SiH3], C5H8F2Si

Vibrational wavenumbers, cm⁻¹: 10, 39, 96, 110, 163, 216, 314, 356, 433, 472, 539, 616, 651, 659, 766, 777, 873, 949, 966, 968, 982, 1028, 1053, 1085, 1121, 1171, 1235, 1280, 1331, 1373, 1391, 1430, 1617, 1710, 2249, 2256, 2264, 3101, 3127, 3147, 3161, 3182
Zero-point energy: 71.9 kcal/mol
Entropy at 298.15 K (vibrations below 60 cm^-1 counted as 60): 410.6 J/(mol K)
Rotational constants (GHz): 4.171, 0.542, 0.527

## FC(F)/C=C\C=C\[SiH3], C5H8F2Si

Vibrational wavenumbers, cm⁻¹: 26, 80, 87, 124, 164, 235, 277, 321, 430, 509, 519, 622, 653, 682, 777, 823, 859, 946, 955, 973, 988, 1009, 1026, 1087, 1132, 1152, 1232, 1279, 1336, 1372, 1387, 1458, 1621, 1702, 2252, 2253, 2258, 3121, 3129, 3158, 3165, 3194
Zero-point energy: 72.0 kcal/mol
Entropy at 298.15 K (vibrations below 60 cm^-1 counted as 60): 408.6 J/(mol K)
Rotational constants (GHz): 4.081, 0.539, 0.524

## FC(F)/C=C/C=C/c1cccs1, C9H8F2S

Vibrational wavenumbers, cm⁻¹: 32, 51, 58, 77, 162, 173, 209, 247, 339, 353, 457, 462, 518, 540, 585, 600, 654, 710, 711, 769, 813, 845, 874, 886, 917, 954, 1009, 1064, 1076, 1080, 1100, 1166, 1176, 1224, 1240, 1271, 1320, 1321, 1331, 1371, 1390, 1431, 1472, 1559, 1667, 1706, 3099, 3141, 3149, 3156, 3182, 3210, 3228, 3256
Zero-point energy: 92.0 kcal/mol
Entropy at 298.15 K (vibrations below 60 cm^-1 counted as 60): 453.9 J/(mol K)
Rotational constants (GHz): 3.174, 0.228, 0.221